## Bonds broken and formed, calculated (gas phase, 298.15 K, bond dissociation enthalpies in kJ/mol, ±2 kJ/mol)

CC(C(=O)O)C(F)(F)F + O → O=C(O)C(O)C(F)(F)F + C
Broken: C-C in CC(C(=O)O)C(F)(F)F 374, O-H in O 496
Formed: C-O in O=C(O)C(O)C(F)(F)F 389, C-H in C 438
ΔH = 870 - 827 = 43 kJ/mol